# Computed geometry and vibrations (gas phase, Å, at the energy minimum)

## CC(=O)O/C=C/[C@@H]1C[C@H]1CC#N, C9H11NO2

Harmonic vibrations (cm^-1): 28, 47, 57, 72, 88, 110, 139, 195, 224, 267, 354, 363, 372, 433, 438, 586, 598, 621, 656, 781, 815, 841, 890, 920, 930, 964, 968, 1013, 1021, 1071, 1077, 1089, 1111, 1124, 1145, 1175, 1245, 1257, 1264, 1309, 1324, 1328, 1373, 1411, 1443, 1481, 1482, 1488, 1511, 1728, 1817, 2298, 3056, 3066, 3098, 3143, 3143, 3148, 3168, 3171, 3183, 3234, 3241
Zero-point energy: 115.8 kcal/mol
Entropy at 298.15 K (vibrations below 60 cm^-1 counted as 60): 478.4 J/(mol K)
Rotational constants (GHz): 3.496, 0.299, 0.295

23
CC(=O)O/C=C/[C@@H]1C[C@H]1CC#N C9H11NO2
H 0.759 -2.216 0.080
H -1.267 -0.929 -0.963
C -0.584 -0.534 -0.220
C -2.597 2.044 1.175
O -1.868 2.520 2.001
N 3.388 -3.670 -0.102
H -4.650 1.655 0.747
C -3.983 2.507 0.853
C 0.757 -1.149 -0.111
H 1.776 0.617 0.798
H -0.404 0.930 1.334
O -2.252 0.997 0.377
H 2.404 -2.027 -2.588
C 1.924 -0.402 0.474
C 3.153 -2.781 -0.803
H -4.330 3.175 1.632
H 1.633 0.181 -1.626
H 2.621 -0.977 1.067
C 1.874 -0.669 -1.002
H -3.965 3.036 -0.099
C 2.830 -1.641 -1.661
H 3.765 -1.139 -1.915
C -0.986 0.471 0.551

## CC(=O)O/C=C\[C@@H]1C[C@@H]1CC#N, C9H11NO2

Harmonic vibrations (cm^-1): 38, 41, 77, 95, 121, 137, 150, 215, 248, 281, 359, 368, 389, 431, 517, 582, 592, 646, 684, 756, 806, 828, 852, 904, 945, 956, 966, 1002, 1026, 1037, 1072, 1074, 1097, 1134, 1147, 1173, 1230, 1247, 1258, 1267, 1321, 1354, 1407, 1424, 1439, 1468, 1482, 1488, 1503, 1711, 1824, 2297, 3062, 3063, 3110, 3137, 3143, 3163, 3177, 3183, 3184, 3234, 3238
Zero-point energy: 116.0 kcal/mol
Entropy at 298.15 K (vibrations below 60 cm^-1 counted as 60): 463.8 J/(mol K)
Rotational constants (GHz): 1.485, 0.664, 0.534

23
CC(=O)O/C=C\[C@@H]1C[C@@H]1CC#N C9H11NO2
H -1.193 2.266 0.177
O 0.310 -1.062 -1.085
C 0.868 1.541 -0.142
H -2.138 -2.103 -1.376
H -1.283 1.482 2.607
C -0.348 1.845 0.704
H 2.604 0.461 0.736
H 2.020 -1.752 -0.119
C -1.528 -0.200 1.407
H 1.478 2.589 1.705
H 0.840 3.705 0.415
O 0.594 -3.302 -0.974
C -0.054 -2.360 -1.333
C 1.428 -0.870 -0.310
C -1.351 -2.395 -2.071
C 1.706 0.350 0.143
C 0.878 2.703 0.812
H -1.531 -3.400 -2.435
N -2.177 -1.081 1.036
H 0.752 1.782 -1.190
C -0.717 0.937 1.852
H -1.338 -1.682 -2.891
H 0.180 0.544 2.330